## Conformers (calculated, isolated molecules, atoms numbered as in the SMILES, hydrogens last, ±0.4 kJ/mol)

### C=CS[C@@H](C=C)CCO

conformer	shape	relative energy (kJ/mol)
1	C1-C2-S3-C4 -147°; C2-S3-C4-C5 -69°; S3-C4-C5-C6 120°; S3-C4-C7-C8 49°; C4-C7-C8-O9 50°	0.0
2	C1-C2-S3-C4 150°; C2-S3-C4-C5 66°; S3-C4-C5-C6 -115°; S3-C4-C7-C8 -174°; C4-C7-C8-O9 -55°	0.6
3	C1-C2-S3-C4 152°; C2-S3-C4-C5 63°; S3-C4-C5-C6 -115°; S3-C4-C7-C8 175°; C4-C7-C8-O9 179°	3.8
4	C1-C2-S3-C4 -179°; C2-S3-C4-C5 66°; S3-C4-C5-C6 -117°; S3-C4-C7-C8 72°; C4-C7-C8-O9 61°	4.3
5	C1-C2-S3-C4 -176°; C2-S3-C4-C5 144°; S3-C4-C5-C6 116°; S3-C4-C7-C8 63°; C4-C7-C8-O9 57°	4.9

### C=CS[C@@H](C=C)CCl

conformer	shape	relative energy (kJ/mol)
1	C1-C2-S3-C4 -146°; C2-S3-C4-C5 -61°; S3-C4-C5-C6 114°; S3-C4-C7-Cl8 168°	0.0
2	C1-C2-S3-C4 147°; C2-S3-C4-C5 172°; S3-C4-C5-C6 -115°; S3-C4-C7-Cl8 173°	1.4
3	C1-C2-S3-C4 148°; C2-S3-C4-C5 69°; S3-C4-C5-C6 -114°; S3-C4-C7-Cl8 -62°	3.4
4	C1-C2-S3-C4 -141°; C2-S3-C4-C5 -63°; S3-C4-C5-C6 115°; S3-C4-C7-Cl8 64°	4.1
5	C1-C2-S3-C4 -140°; C2-S3-C4-C5 -61°; S3-C4-C5-C6 -109°; S3-C4-C7-Cl8 172°	5.3

### C=CS[C@@H](C=C)COC

conformer	shape	relative energy (kJ/mol)
1	C1-C2-S3-C4 -150°; C2-S3-C4-C5 -61°; S3-C4-C5-C6 118°; S3-C4-C7-O8 170°; C4-C7-O8-C9 180°	0.0
2	C1-C2-S3-C4 151°; C2-S3-C4-C5 64°; S3-C4-C5-C6 -113°; S3-C4-C7-O8 176°; C4-C7-O8-C9 180°	0.2
3	C1-C2-S3-C4 -151°; C2-S3-C4-C5 71°; S3-C4-C5-C6 -113°; S3-C4-C7-O8 -62°; C4-C7-O8-C9 179°	1.7
4	C1-C2-S3-C4 -152°; C2-S3-C4-C5 -66°; S3-C4-C5-C6 -12°; S3-C4-C7-O8 171°; C4-C7-O8-C9 179°	1.9
5	C1-C2-S3-C4 153°; C2-S3-C4-C5 -52°; S3-C4-C5-C6 123°; S3-C4-C7-O8 -64°; C4-C7-O8-C9 174°	3.4

### C=CS[C@@H](C=C)Cc1ccccc1

conformer	shape	relative energy (kJ/mol)
1	C1-C2-S3-C4 151°; C2-S3-C4-C5 63°; S3-C4-C5-C6 -116°; S3-C4-C7-C8 174°; C4-C7-C8-C9 100°	0.0
2	C1-C2-S3-C4 152°; C2-S3-C4-C5 68°; S3-C4-C5-C6 -116°; S3-C4-C7-C8 -63°; C4-C7-C8-C9 93°	3.0
3	C1-C2-S3-C4 -179°; C2-S3-C4-C5 61°; S3-C4-C5-C6 -118°; S3-C4-C7-C8 66°; C4-C7-C8-C9 -102°	3.5
4	C1-C2-S3-C4 161°; C2-S3-C4-C5 149°; S3-C4-C5-C6 117°; S3-C4-C7-C8 64°; C4-C7-C8-C9 75°	4.8

### C=CS[C@@H](C=C)Oc1ccccc1

conformer	shape	relative energy (kJ/mol)
1	C1-C2-S3-C4 -150°; C2-S3-C4-C5 -63°; S3-C4-C5-C6 120°; S3-C4-O7-C8 72°; C4-O7-C8-C9 -178°	0.0
2	C1-C2-S3-C4 161°; C2-S3-C4-C5 -58°; S3-C4-C5-C6 124°; S3-C4-O7-C8 74°; C4-O7-C8-C9 180°	0.3
3	C1-C2-S3-C4 -151°; C2-S3-C4-C5 170°; S3-C4-C5-C6 113°; S3-C4-O7-C8 153°; C4-O7-C8-C9 16°	3.8
4	C1-C2-S3-C4 161°; C2-S3-C4-C5 -62°; S3-C4-C5-C6 -16°; S3-C4-O7-C8 74°; C4-O7-C8-C9 0°	4.7
5	C1-C2-S3-C4 174°; C2-S3-C4-C5 -57°; S3-C4-C5-C6 122°; S3-C4-O7-C8 145°; C4-O7-C8-C9 19°	5.4

### C=CS[C@@H](C=C)P(C)C

conformer	shape	relative energy (kJ/mol)
1	C1-C2-S3-C4 150°; C2-S3-C4-C5 67°; S3-C4-C5-C6 -120°; S3-C4-P7-C8 74°	0.0
2	C1-C2-S3-C4 149°; C2-S3-C4-C5 -61°; S3-C4-C5-C6 -121°; S3-C4-P7-C8 169°	2.6
3	C1-C2-S3-C4 155°; C2-S3-C4-C5 57°; S3-C4-C5-C6 -129°; S3-C4-P7-C8 176°	2.7
4	C1-C2-S3-C4 -157°; C2-S3-C4-C5 67°; S3-C4-C5-C6 11°; S3-C4-P7-C8 54°	3.8
5	C1-C2-S3-C4 177°; C2-S3-C4-C5 -62°; S3-C4-C5-C6 111°; S3-C4-P7-C8 63°	4.8